## Bond dissociation enthalpy by substituent, computed (gas phase, 298.15 K, from a machine-learned potential, ±0.02 eV)

substituent: molecule | product | bond dissociation enthalpy (eV)
hydroxymethyl: O=C(OCF)c1cccc(CO)c1 | O=C(OCF)c1cc[c]c(CO)c1 + [H] | 4.889
carbamoyl: NC(=O)c1cccc(C(=O)OCF)c1 | NC(=O)c1[c]ccc(C(=O)OCF)c1 + [H] | 4.845
aminomethyl: NCc1cccc(C(=O)OCF)c1 | NCc1[c]ccc(C(=O)OCF)c1 + [H] | 4.898
ethynyl: C#Cc1cccc(C(=O)OCF)c1 | C#Cc1[c]ccc(C(=O)OCF)c1 + [H] | 4.952
cyclopropyl: O=C(OCF)c1cccc(C2CC2)c1 | O=C(OCF)c1cc[c]c(C2CC2)c1 + [H] | 4.880
benzyl: O=C(OCF)c1cccc(Cc2ccccc2)c1 | O=C(OCF)c1cc[c]c(Cc2ccccc2)c1 + [H] | 4.906
mercapto: O=C(OCF)c1cccc(S)c1 | O=C(OCF)c1cc[c]c(S)c1 + [H] | 4.907
chloro: O=C(OCF)c1cccc(Cl)c1 | O=C(OCF)c1cc[c]c(Cl)c1 + [H] | 4.973
formyl: O=Cc1cccc(C(=O)OCF)c1 | O=Cc1[c]ccc(C(=O)OCF)c1 + [H] | 4.937
H: O=C(OCF)c1ccccc1 | O=C(OCF)c1cc[c]cc1 + [H] | 4.895
acetyl: CC(=O)c1cccc(C(=O)OCF)c1 | CC(=O)c1[c]ccc(C(=O)OCF)c1 + [H] | 4.880
carboxy: O=C(O)c1cccc(C(=O)OCF)c1 | O=C(O)c1[c]ccc(C(=O)OCF)c1 + [H] | 4.951
cyano: N#Cc1cccc(C(=O)OCF)c1 | N#Cc1[c]ccc(C(=O)OCF)c1 + [H] | 4.977
hydroxy: O=C(OCF)c1cccc(O)c1 | O=C(OCF)c1cc[c]c(O)c1 + [H] | 4.944
phenyl: O=C(OCF)c1cccc(-c2ccccc2)c1 | O=C(OCF)c1cc[c]c(-c2ccccc2)c1 + [H] | 4.886
amino: Nc1cccc(C(=O)OCF)c1 | Nc1[c]ccc(C(=O)OCF)c1 + [H] | 4.914
vinyl: C=Cc1cccc(C(=O)OCF)c1 | C=Cc1[c]ccc(C(=O)OCF)c1 + [H] | 4.871
nitro: O=C(OCF)c1cccc([N+](=O)[O-])c1 | O=C(OCF)c1cc[c]c([N+](=O)[O-])c1 + [H] | 5.022
isopropyl: CC(C)c1cccc(C(=O)OCF)c1 | CC(C)c1[c]ccc(C(=O)OCF)c1 + [H] | 4.869
bromo: O=C(OCF)c1cccc(Br)c1 | O=C(OCF)c1cc[c]c(Br)c1 + [H] | 4.953
trifluoromethyl: O=C(OCF)c1cccc(C(F)(F)F)c1 | O=C(OCF)c1cc[c]c(C(F)(F)F)c1 + [H] | 4.962
methoxycarbonyl: COC(=O)c1cccc(C(=O)OCF)c1 | COC(=O)c1[c]ccc(C(=O)OCF)c1 + [H] | 4.945
methyl: Cc1cccc(C(=O)OCF)c1 | Cc1[c]ccc(C(=O)OCF)c1 + [H] | 4.885
methylthio: CSc1cccc(C(=O)OCF)c1 | CSc1[c]ccc(C(=O)OCF)c1 + [H] | 4.920
ethyl: CCc1cccc(C(=O)OCF)c1 | CCc1[c]ccc(C(=O)OCF)c1 + [H] | 4.887
methoxy: COc1cccc(C(=O)OCF)c1 | COc1[c]ccc(C(=O)OCF)c1 + [H] | 4.917
fluoro: O=C(OCF)c1cccc(F)c1 | O=C(OCF)c1cc[c]c(F)c1 + [H] | 5.006
tert-butyl: CC(C)(C)c1cccc(C(=O)OCF)c1 | CC(C)(C)c1[c]ccc(C(=O)OCF)c1 + [H] | 4.835
acetoxy: CC(=O)Oc1cccc(C(=O)OCF)c1 | CC(=O)Oc1[c]ccc(C(=O)OCF)c1 + [H] | 4.936
dimethylamino: CN(C)c1cccc(C(=O)OCF)c1 | CN(C)c1[c]ccc(C(=O)OCF)c1 + [H] | 4.830
methylsulfonyl: CS(=O)(=O)c1cccc(C(=O)OCF)c1 | CS(=O)(=O)c1[c]ccc(C(=O)OCF)c1 + [H] | 4.975
acetamido: CC(=O)Nc1cccc(C(=O)OCF)c1 | CC(=O)Nc1[c]ccc(C(=O)OCF)c1 + [H] | 4.918

acetamido: CC(=O)NCOCOCBr | CC(=O)NC[O] + [CH2]OCBr | 3.930
H: COCOCBr | C[O] + [CH2]OCBr | 3.912
chloromethyl: ClCCOCOCBr | [O]CCCl + [CH2]OCBr | 3.922
amino: NCOCOCBr | NC[O] + [CH2]OCBr | 3.888
nitro: O=[N+]([O-])COCOCBr | [O]C[N+](=O)[O-] + [CH2]OCBr | 3.935
4-pyridyl: BrCOCOCc1ccncc1 | [CH2]OCBr + [O]Cc1ccncc1 | 3.905
acetoxy: CC(=O)OCOCOCBr | CC(=O)OC[O] + [CH2]OCBr | 3.838

carboxy: CC(C)(C[N+](=O)[O-])C(=O)O | [CH3] + C[C](C[N+](=O)[O-])C(=O)O | 3.535
bromo: CC(C)(Br)C[N+](=O)[O-] | [CH3] + C[C](Br)C[N+](=O)[O-] | 3.812
acetoxy: CC(=O)OC(C)(C)C[N+](=O)[O-] | C[C](C[N+](=O)[O-])OC(C)=O + [CH3] | 3.818
mercapto: CC(C)(S)C[N+](=O)[O-] | [CH3] + C[C](S)C[N+](=O)[O-] | 3.559
vinyl: C=CC(C)(C)C[N+](=O)[O-] | C=C[C](C)C[N+](=O)[O-] + [CH3] | 3.183
carbamoyl: CC(C)(C[N+](=O)[O-])C(N)=O | [CH3] + C[C](C[N+](=O)[O-])C(N)=O | 3.570
H: CC(C)C[N+](=O)[O-] | [CH3] + C[CH]C[N+](=O)[O-] | 3.857
hydroxy: CC(C)(O)C[N+](=O)[O-] | [CH3] + C[C](O)C[N+](=O)[O-] | 3.722
chloro: CC(C)(Cl)C[N+](=O)[O-] | [CH3] + C[C](Cl)C[N+](=O)[O-] | 3.762
dimethylamino: CN(C)C(C)(C)C[N+](=O)[O-] | C[C](C[N+](=O)[O-])N(C)C + [CH3] | 3.325
formyl: CC(C)(C=O)C[N+](=O)[O-] | [CH3] + C[C](C=O)C[N+](=O)[O-] | 3.414
aminomethyl: CC(C)(CN)C[N+](=O)[O-] | [CH3] + C[C](CN)C[N+](=O)[O-] | 3.833
nitro: CC(C)(C[N+](=O)[O-])[N+](=O)[O-] | [CH3] + C[C](C[N+](=O)[O-])[N+](=O)[O-] | 3.699
hydroxymethyl: CC(C)(CO)C[N+](=O)[O-] | [CH3] + C[C](CO)C[N+](=O)[O-] | 3.798
ethynyl: C#CC(C)(C)C[N+](=O)[O-] | C#C[C](C)C[N+](=O)[O-] + [CH3] | 3.351
methoxycarbonyl: COC(=O)C(C)(C)C[N+](=O)[O-] | COC(=O)[C](C)C[N+](=O)[O-] + [CH3] | 3.550
amino: CC(C)(N)C[N+](=O)[O-] | [CH3] + C[C](N)C[N+](=O)[O-] | 3.496
fluoro: CC(C)(F)C[N+](=O)[O-] | [CH3] + C[C](F)C[N+](=O)[O-] | 3.911
tert-butyl: CC(C)(C)C(C)(C)C[N+](=O)[O-] | C[C](C[N+](=O)[O-])C(C)(C)C + [CH3] | 3.586
trifluoromethyl: CC(C)(C[N+](=O)[O-])C(F)(F)F | [CH3] + C[C](C[N+](=O)[O-])C(F)(F)F | 3.868
isopropyl: CC(C)C(C)(C)C[N+](=O)[O-] | C[C](C[N+](=O)[O-])C(C)C + [CH3] | 3.648
cyano: CC(C)(C#N)C[N+](=O)[O-] | [CH3] + C[C](C#N)C[N+](=O)[O-] | 3.518
benzyl: CC(C)(Cc1ccccc1)C[N+](=O)[O-] | [CH3] + C[C](Cc1ccccc1)C[N+](=O)[O-] | 3.747
ethyl: CCC(C)(C)C[N+](=O)[O-] | CC[C](C)C[N+](=O)[O-] + [CH3] | 3.728
methylthio: CSC(C)(C)C[N+](=O)[O-] | CS[C](C)C[N+](=O)[O-] + [CH3] | 3.481
methoxy: COC(C)(C)C[N+](=O)[O-] | CO[C](C)C[N+](=O)[O-] + [CH3] | 3.606
methylsulfonyl: CC(C)(C[N+](=O)[O-])S(C)(=O)=O | [CH3] + C[C](C[N+](=O)[O-])S(C)(=O)=O | 3.717
methyl: CC(C)(C)C[N+](=O)[O-] | [CH3] + C[C](C)C[N+](=O)[O-] | 3.743
phenyl: CC(C)(C[N+](=O)[O-])c1ccccc1 | [CH3] + C[C](C[N+](=O)[O-])c1ccccc1 | 3.285
cyclopropyl: CC(C)(C[N+](=O)[O-])C1CC1 | [CH3] + C[C](C[N+](=O)[O-])C1CC1 | 3.622
acetyl: CC(=O)C(C)(C)C[N+](=O)[O-] | C[C](C[N+](=O)[O-])C(C)=O + [CH3] | 3.470
acetamido: CC(=O)NC(C)(C)C[N+](=O)[O-] | C[C](C[N+](=O)[O-])NC(C)=O + [CH3] | 3.643